Conformers of C=C[C@@H](N)CCc1ccccc1, computed (isolated molecules, atoms numbered as in the SMILES, hydrogens last, ±0.4 kJ/mol):

conformer	shape	energy above the lowest (kJ/mol)
1	C1-C2-C3-N4 -3°; C2-C3-N4-H17 59°; C2-C3-C5-C6 171°; C3-C5-C6-C7 -62°; C5-C6-C7-C8 98°	0.0
2	C1-C2-C3-N4 118°; C2-C3-N4-H17 62°; C2-C3-C5-C6 176°; C3-C5-C6-C7 -61°; C5-C6-C7-C8 99°	0.3
3	C1-C2-C3-N4 121°; C2-C3-N4-H17 -63°; C2-C3-C5-C6 65°; C3-C5-C6-C7 63°; C5-C6-C7-C8 67°	0.4
4	C1-C2-C3-N4 124°; C2-C3-N4-H17 -172°; C2-C3-C5-C6 -179°; C3-C5-C6-C7 -57°; C5-C6-C7-C8 113°	2.4
5	C1-C2-C3-N4 -1°; C2-C3-N4-H17 58°; C2-C3-C5-C6 170°; C3-C5-C6-C7 -180°; C5-C6-C7-C8 92°	3.7